Bonds broken and formed, calculated (gas phase, 298.15 K, bond dissociation enthalpies in kJ/mol, ±2 kJ/mol)

COC1C(=O)NC(=O)C1S + N (ammonia) → NS + COC1CC(=O)NC1=O: ΔH 54 kJ/mol
  broken: S-C in COC1C(=O)NC(=O)C1S 290, N-H in N (ammonia) 449
  formed: S-N in NS 279, C-H in COC1CC(=O)NC1=O 406

CCc1cccs1 (2-ethylthiophene) + ClCl (chlorine) → Cl (hydrogen chloride) + CCc1sccc1Cl: ΔH -121 kJ/mol
  broken: H-C in CCc1cccs1 (2-ethylthiophene) 482, Cl-Cl in ClCl (chlorine) 242
  formed: H-Cl in Cl (hydrogen chloride) 431, C-Cl in CCc1sccc1Cl 414